A relaxed molecule: calculated positions (Å); atoms in the order of the SMILES, hydrogens last

C=C(C)[C@H]1C(=O)OC[C@@H]1c1ccc(C)cc1

Double bonds: C1=C2, C5=O6
Aromatic bonds: C10:C11, C10:C16, C11:C12, C12:C13, C13:C15, C15:C16

Angles: C1–C2–C3 122°, C1–C2–C4 120°, C3–C2–C4 117°, C2–C4–C5 115°, C2–C4–C9 116°, C5–C4–C9 102°, C4–C5–O6 128°, C4–C5–O7 109°, O6–C5–O7 122°, C5–O7–C8 110°, O7–C8–C9 105°, C4–C9–C8 101°, C4–C9–C10 116°, C8–C9–C10 115°, C9–C10–C11 120°, C9–C10–C16 121°, C11–C10–C16 118°, C10–C11–C12 121°, C11–C12–C13 121°, C12–C13–C14 121°, C12–C13–C15 118°, C14–C13–C15 121°, C13–C15–C16 121°, C10–C16–C15 121°

Positions:
C1 2.958 0.218 -0.534
C2 2.464 -0.397 0.542
C3 2.964 -0.118 1.927
C4 1.353 -1.394 0.395
C5 1.595 -2.721 1.102
O6 2.632 -3.292 1.273
O7 0.412 -3.222 1.539
C8 -0.661 -2.340 1.173
C9 -0.011 -0.975 0.961
C10 -0.804 -0.023 0.111
C11 -1.212 1.205 0.622
C12 -1.941 2.098 -0.155
C13 -2.283 1.790 -1.469
C14 -3.038 2.768 -2.324
C15 -1.877 0.556 -1.980
C16 -1.149 -0.336 -1.205
H17 2.589 -0.002 -1.527
H18 3.744 0.955 -0.445
H19 2.168 0.257 2.572
H20 3.354 -1.029 2.381
H21 3.756 0.627 1.906
H22 1.230 -1.639 -0.665
H23 -1.124 -2.709 0.257
H24 -1.392 -2.354 1.978
H25 0.149 -0.520 1.941
H26 -0.954 1.469 1.641
H27 -2.249 3.046 0.266
H28 -2.350 3.402 -2.885
H29 -3.673 2.254 -3.043
H30 -3.664 3.418 -1.716
H31 -2.133 0.292 -2.998
H32 -0.852 -1.284 -1.635